Computed enthalpies of homolysis of C=C(C#CC)C=CN (isolated molecules, 298.15 K, machine-learned potential, ±0.5 kcal/mol)

bond	radicals formed	enthalpy of homolysis (kcal/mol)
C-C	C=[C]C=CN + [C]#CC	125.6
C-C	[C]#CC(=C)C=CN + methyl radical, [CH3]	114.3
C-C	C=[C]C#CC + [CH]=CN	107.8
C-N	[CH]=CC(=C)C#CC + amino radical, [NH2]	104.3
C-H	[CH]=C(C#CC)C=CN + hydrogen atom, [H]	113.4
C-H	[CH2]C#CC(=C)C=CN + hydrogen atom, [H]	88.2
C-H	C=C([C]=CN)C#CC + hydrogen atom, [H]	108.1
C-H	C=C(C#CC)C=[C]N + hydrogen atom, [H]	108.3
N-H	C=C(C#CC)C=C[NH] + hydrogen atom, [H]	82.7